**Computed acidities (gas phase, 298.15 K, ±2 kJ/mol)**

**C#CCC(N)=O**

ion formed,atom,deprotonation enthalpy (kJ/mol)
C#C[CH-]C(N)=O,C,1489
C#CCC([NH-])=O,N,1502
[C-]#CCC(N)=O,C,1538

**CP(C)C[N+](=O)[O-]**

ion formed,atom,deprotonation enthalpy (kJ/mol)
CP(C)[CH-][N+](=O)[O-],C,1453

**CSC(O)(O)Cc1ccc(C)cc1**

ion formed,atom,deprotonation enthalpy (kJ/mol)
CSC([O-])(O)Cc1ccc(C)cc1,O,1438

**Nc1ccc(CC(N)(O)[SiH3])cc1**

ion formed,atom,deprotonation enthalpy (kJ/mol)
[NH-]c1ccc(CC(N)(O)[SiH3])cc1,N,1502
Nc1ccc(CC(N)([O-])[SiH3])cc1,O,1505
[NH-]C(O)([SiH3])Cc1ccc(N)cc1,N,1556

**Cc1ccc(C(C(=O)O)C(=O)O)cc1**

ion formed,atom,deprotonation enthalpy (kJ/mol)
Cc1ccc(C(C(=O)[O-])C(=O)O)cc1,O,1331
Cc1ccc([C-](C(=O)O)C(=O)O)cc1,C,1372